Bond lengths and angles of C#C[C@H]1C(=O)N[C@@H]1S, calculated (isolated molecules, atoms numbered as in the SMILES, hydrogens last):

| bond | length (Å) |
| --- | --- |
| C1#C2 | 1.205 |
| C2-C3 | 1.447 |
| C3-C4 | 1.555 |
| C4=O5 | 1.196 |
| C4-N6 | 1.368 |
| N6-C7 | 1.454 |
| C7-S8 | 1.800 |
| C7-C3 | 1.560 |

| angle | value (degrees) |
| --- | --- |
| C1-C2-C3 | 178.7 |
| C2-C3-C4 | 116.4 |
| C2-C3-C7 | 117.0 |
| C4-C3-C7 | 85.0 |
| C3-C4-O5 | 135.6 |
| C3-C4-N6 | 90.9 |
| O5-C4-N6 | 133.5 |
| C4-N6-C7 | 96.4 |
| N6-C7-S8 | 117.0 |
| N6-C7-C3 | 87.6 |
| S8-C7-C3 | 118.9 |